Calculated conformers (isolated molecules, atoms numbered as in the SMILES, hydrogens last, ±0.1 kcal/mol):

NNc1cnc(Br)nc1/C=N/C1NCCCN1

conformer,shape,relative energy (kcal/mol)
1,H18-N1-N2-C3 132°; N1-N2-C3-C4 -12°; N8-C9-C10-N11 177°; C10-N11-C12-N13 23°; N11 on C12 equatorial; hydrogen bond N2-H···N11 1.94 Å,0.00
2,H18-N1-N2-C3 136°; N1-N2-C3-C4 -16°; N8-C9-C10-N11 178°; C10-N11-C12-N13 -126°; hydrogen bond N2-H···N11 1.97 Å,3.51
3,H18-N1-N2-C3 -45°; N1-N2-C3-C4 -16°; N8-C9-C10-N11 178°; C10-N11-C12-N13 -127°; hydrogen bond N2-H···N11 1.98 Å,4.04
4,H18-N1-N2-C3 76°; N1-N2-C3-C4 -18°; N8-C9-C10-N11 180°; C10-N11-C12-N13 126°; hydrogen bond N2-H···N11 1.99 Å,4.42
5,H18-N1-N2-C3 36°; N1-N2-C3-C4 -132°; N8-C9-C10-N11 -168°; C10-N11-C12-N13 134°; N11 on C12 equatorial; hydrogen bond N1-H···N11 2.02 Å,5.03

NNc1cnc(Br)nc1/C=N\C1NCCCN1

conformer,shape,relative energy (kcal/mol)
1,H18-N1-N2-C3 37°; N1-N2-C3-C4 17°; N8-C9-C10-N11 -119°; C10-N11-C12-N13 -97°; N11 on C12 equatorial; hydrogen bond N2-H···N13 1.98 Å,0.00
2,H18-N1-N2-C3 140°; N1-N2-C3-C4 -18°; N8-C9-C10-N11 126°; C10-N11-C12-N13 -128°; hydrogen bond N2-H···N17 1.97 Å,3.56
3,H18-N1-N2-C3 153°; N1-N2-C3-C4 134°; N8-C9-C10-N11 -49°; C10-N11-C12-N13 -56°; N11 on C12 axial,4.10

C#Cc1c(N)cc(N(C)CF)cc1NCc1ccccc1

conformer,shape,relative energy (kcal/mol)
1,C3-C4-N5-H23 21°; C6-C7-N8-C9 22°; C7-N8-C10-F11 -79°; C12-C13-N14-C15 15°; C13-N14-C15-C16 -76°,0.00
2,C3-C4-N5-H23 -156°; C6-C7-N8-C9 -156°; C7-N8-C10-F11 -79°; C12-C13-N14-C15 -14°; C13-N14-C15-C16 -59°,0.32
3,C3-C4-N5-H23 -21°; C6-C7-N8-C9 -22°; C7-N8-C10-F11 79°; C12-C13-N14-C15 16°; C13-N14-C15-C16 173°,1.30
4,C3-C4-N5-H23 21°; C6-C7-N8-C9 -155°; C7-N8-C10-F11 -78°; C12-C13-N14-C15 -35°; C13-N14-C15-C16 -72°,2.50

COC(=O)[C@H](N)F

conformer,shape,relative energy (kcal/mol)
1,C1-O2-C3-O4 1°; O2-C3-C5-N6 -147°; C3-C5-N6-H12 -49°,0.00
2,C1-O2-C3-O4 -1°; O2-C3-C5-N6 52°; C3-C5-N6-H12 -58°,0.66
3,C1-O2-C3-O4 3°; O2-C3-C5-N6 -173°; C3-C5-N6-H12 -7°,2.63

CC#CC/C(Cc1ccccc1)=N\C

conformer,shape,relative energy (kcal/mol)
1,C3-C4-C5-C6 -91°; C4-C5-C6-C7 -68°; C5-C6-C7-C8 -65°,0.00
2,C3-C4-C5-C6 -86°; C4-C5-C6-C7 -70°; C5-C6-C7-C8 -66°,0.01
3,C3-C4-C5-C6 -71°; C4-C5-C6-C7 -67°; C5-C6-C7-C8 106°,0.11
4,C3-C4-C5-C6 -55°; C4-C5-C6-C7 -63°; C5-C6-C7-C8 -70°,0.11
5,C3-C4-C5-C6 -33°; C4-C5-C6-C7 -65°; C5-C6-C7-C8 -61°,0.31

COC[C@H]1C=C(C(F)(F)F)C1

conformer,shape,relative energy (kcal/mol)
1,C1-O2-C3-C4 180°; O2-C3-C4-C5 70°; C5-C6-C7-F8 -1°,0.00
2,C1-O2-C3-C4 180°; O2-C3-C4-C5 -48°; C5-C6-C7-F8 122°,0.59
3,C1-O2-C3-C4 77°; O2-C3-C4-C5 67°; C5-C6-C7-F8 1°,1.34
4,C1-O2-C3-C4 -98°; O2-C3-C4-C5 72°; C5-C6-C7-F8 1°,2.14